**Reaction enthalpies from bond strengths, computed (gas phase, 298.15 K, bond dissociation enthalpies in kJ/mol, from a machine-learned potential, ±1.9 kJ/mol)**

CN=CC(C)=O + chlorine (ClCl) → acetyl chloride (CC(=O)Cl) + CN=CCl: ΔH -125.2 kJ/mol
  broken: C-C in CN=CC(C)=O 347.3, Cl-Cl in chlorine (ClCl) 242.0
  formed: C-Cl in acetyl chloride (CC(=O)Cl) 352.4, C-Cl in CN=CCl 362.1